Bond dissociation enthalpy by substituent, computed (gas phase, 298.15 K, ±0.5 kcal/mol):

substituent: molecule; product; bond dissociation enthalpy (kcal/mol)
vinyl: C=Cc1ccc(-c2cccs2)[nH]1; C=Cc1[c]cc(-c2cccs2)[nH]1 + [H]; 119.7
2-furyl: c1coc(-c2ccc(-c3cccs3)[nH]2)c1; [c]1cc(-c2cccs2)[nH]c1-c1ccco1 + [H]; 119.9
methoxy: COc1ccc(-c2cccs2)[nH]1; COc1[c]cc(-c2cccs2)[nH]1 + [H]; 120.4
carboxy: O=C(O)c1ccc(-c2cccs2)[nH]1; O=C(O)c1[c]cc(-c2cccs2)[nH]1 + [H]; 120.5
H: c1c[nH]c(-c2cccs2)c1; [c]1c[nH]c(-c2cccs2)c1 + [H]; 119.6
methylthio: CSc1ccc(-c2cccs2)[nH]1; CSc1[c]cc(-c2cccs2)[nH]1 + [H]; 119.8
dimethylamino: CN(C)c1ccc(-c2cccs2)[nH]1; CN(C)c1[c]cc(-c2cccs2)[nH]1 + [H]; 119.4